Distorted molecules: computed positions (nm), displacements from the relaxed shape (nm), forces (kJ/mol/nm, ±9) and work on the way back, half of force times distance (kJ/mol); atoms in the order of the SMILES, hydrogens last

**C[Si](C)(C)/C=C\OCC(F)(F)F**

atom x y z dx dy dz Fx Fy Fz work
C1 0.0110 -0.3432 0.0135 -0.0018 -0.0075 -0.0001 2805 1501 2904 8.3
Si2 -0.0344 -0.1611 0.0059 -0.0024 -0.0063 0.0038 1349 1389 -1351 8.6
C3 -0.0283 -0.1027 -0.1790 -0.0015 -0.0038 -0.0031 315 2717 2347 9.0
C4 -0.2021 -0.1275 0.0682 0.0005 -0.0006 -0.0043 -406 290 292 0.8
C5 0.0947 -0.0519 0.0999 0.0000 0.0074 -0.0008 -990 -6076 -1004 22.1
C6 0.0932 0.0730 0.1121 -0.0019 -0.0001 -0.0028 1088 4759 1225 3.0
O7 -0.0068 0.1474 0.0597 -0.0008 -0.0024 -0.0022 -10 2334 -146 2.6
C8 0.0213 0.2919 0.0562 0.0022 0.0046 0.0022 1181 -2438 -1661 6.1
C9 0.0929 0.3242 -0.0822 0.0046 0.0010 -0.0063 -3597 799 1873 13.8
F10 0.2050 0.2619 -0.0890 -0.0022 -0.0016 -0.0024 1434 -9 -636 0.8
F11 0.1029 0.4606 -0.0885 -0.0054 0.0052 -0.0073 711 -1121 -283 3.8
F12 0.0125 0.2869 -0.1855 -0.0033 -0.0015 -0.0036 919 239 679 2.9
H13 0.0072 -0.3737 0.1273 -0.0024 -0.0030 0.0104 146 224 -2201 12.0
H14 0.1185 -0.3544 -0.0268 0.0053 -0.0005 -0.0020 -1628 -96 646 4.9
H15 -0.0574 -0.3952 -0.0428 -0.0009 0.0016 0.0016 -1345 -1470 -1140 1.5
H16 -0.0513 0.0120 -0.1863 -0.0039 0.0041 -0.0028 525 -2007 226 5.5
H17 -0.0968 -0.1507 -0.2385 0.0041 0.0015 -0.0027 -1753 -1197 -1309 2.7
H18 0.0676 -0.1217 -0.2203 -0.0037 -0.0043 -0.0005 965 18 -343 1.7
H19 -0.2108 -0.1613 0.1703 -0.0028 -0.0028 -0.0064 -87 89 486 1.6
H20 -0.2266 -0.0200 0.0619 0.0022 0.0012 -0.0061 25 -584 -10 0.3
H21 -0.2715 -0.1882 0.0119 0.0061 -0.0053 -0.0044 -410 65 -295 0.8
H22 0.1702 -0.1080 0.1499 -0.0061 0.0023 -0.0007 654 -66 328 2.2
H23 0.1703 0.1309 0.1686 0.0002 0.0015 -0.0008 -630 -399 -457 0.2
H24 -0.0724 0.3357 0.0582 0.0041 -0.0034 0.0021 -1611 1027 -127 5.2
H25 0.0793 0.3234 0.1420 -0.0022 0.0008 0.0057 353 13 -45 0.5

Sum of the work: 120.8 kJ/mol. Energy above the relaxed shape: 121.1 kJ/mol

**C#CC[C@@H](C=C)C[C@H](C=C)C(=C)C**

atom x y z dx dy dz Fx Fy Fz work
C1 0.0636 -0.2864 -0.2312 0.0123 -0.0030 -0.0058 171 3871 10904 36.4
C2 0.0522 -0.2336 -0.1140 0.0042 0.0160 -0.0043 448 -3622 -5782 15.6
C3 0.0448 -0.2017 0.0289 0.0025 0.0042 -0.0008 -630 -7356 -1983 15.4
C4 0.0980 -0.0823 0.0508 -0.0040 -0.0157 -0.0032 4218 9810 5933 94.9
C5 0.2485 -0.0662 0.0484 -0.0036 -0.0033 0.0007 2660 424 117 5.4
C6 0.3401 -0.1628 0.0178 0.0066 0.0007 0.0019 -7832 -2784 -815 27.6
C7 0.0564 0.0345 -0.0340 0.0113 -0.0048 0.0070 -2514 2240 -2213 27.3
C8 -0.1029 0.0552 -0.0260 0.0041 0.0020 0.0091 -1761 -944 -1549 11.6
C9 -0.1669 0.1691 -0.1228 -0.0065 0.0114 0.0070 5600 -2871 564 32.6
C10 -0.0937 0.2264 -0.2158 -0.0050 -0.0112 -0.0070 -690 3531 -2866 8.0
C11 -0.1574 0.0888 0.1139 -0.0005 0.0063 0.0088 -1309 -4060 -712 15.6
C12 -0.2539 -0.0031 0.1548 -0.0064 -0.0070 -0.0090 9303 20685 13220 161.7
C13 -0.1022 0.2054 0.1852 -0.0005 0.0010 0.0123 3543 -699 -4100 26.5
H14 0.0447 -0.3048 -0.3229 -0.0100 0.0090 0.0042 -847 -1223 -5601 13.0
H15 -0.0549 -0.2075 0.0558 0.0071 -0.0021 -0.0060 -2065 -67 590 9.0
H16 0.0961 -0.2836 0.0870 0.0023 -0.0050 -0.0055 -321 704 -536 0.7
H17 0.0703 -0.0451 0.1672 -0.0027 -0.0060 0.0112 527 -1007 -2480 11.6
H18 0.2929 0.0457 0.0679 -0.0029 0.0119 -0.0031 -1281 -2823 -286 14.5
H19 0.3102 -0.2736 -0.0271 0.0136 -0.0120 -0.0165 272 2815 1501 27.4
H20 0.4339 -0.1507 0.0068 -0.0067 -0.0017 -0.0072 6241 1358 -339 20.8
H21 0.0886 0.0033 -0.1422 0.0143 -0.0108 0.0008 -718 1075 1626 10.3
H22 0.0921 0.1459 -0.0093 0.0005 0.0105 0.0082 119 -2718 -271 15.4
H23 -0.1582 -0.0543 -0.0568 -0.0066 -0.0123 0.0090 1423 2969 495 20.7
H24 -0.2641 0.1806 -0.1296 0.0045 0.0141 0.0012 -4612 324 385 7.9
H25 0.0100 0.2286 -0.2298 -0.0093 -0.0050 -0.0176 1471 -854 462 8.8
H26 -0.1288 0.3083 -0.2981 0.0086 -0.0009 -0.0247 -138 -2015 2107 25.7
H27 -0.2802 -0.0659 0.1136 0.0066 0.0177 0.0000 -7463 -18424 -12728 187.7
H28 -0.2918 0.0074 0.2557 -0.0067 -0.0183 -0.0071 -222 147 5 0.6
H29 -0.1054 0.2814 0.0974 0.0068 -0.0107 -0.0114 -79 -228 2114 11.1
H30 0.0160 0.1839 0.1982 0.0112 -0.0091 0.0043 -2578 625 169 16.9
H31 -0.1542 0.2187 0.2722 -0.0012 -0.0045 0.0054 -934 1114 2070 -3.6

Sum of the work: 877.1 kJ/mol. Energy above the relaxed shape: 796.7 kJ/mol

**FC[C@@H]1COO1**

atom x y z dx dy dz Fx Fy Fz work
F1 -0.2133 -0.0281 -0.0872 -0.0122 -0.0003 -0.0163 1406 -1268 3428 36.3
C2 -0.1326 -0.0469 0.0443 -0.0113 -0.0239 0.0020 -5569 18311 -3911 191.3
C3 0.0016 0.0506 -0.0058 -0.0005 -0.0069 -0.0159 -4920 3768 7846 74.1
C4 0.0998 -0.0127 -0.0699 -0.0062 0.0026 0.0015 8025 -4506 -4133 33.8
O5 0.1839 -0.0266 0.0617 0.0090 0.0216 0.0100 6712 -10396 -8531 124.7
O6 0.1080 0.0555 0.1066 0.0156 0.0012 -0.0167 -10937 10877 6457 132.7
H7 -0.1615 0.0328 0.1326 0.0165 0.0094 0.0098 -339 -2900 -2180 27.1
H8 -0.0834 -0.1167 0.0571 0.0106 0.0080 -0.0131 6362 -12937 2061 31.5
H9 -0.0256 0.1583 -0.0069 -0.0029 -0.0010 0.0120 -210 -960 -1182 6.3
H10 0.1687 0.0318 -0.1395 0.0011 -0.0171 -0.0052 -26 1291 -77 10.9
H11 0.0805 -0.1015 -0.1255 0.0063 0.0029 -0.0004 -503 -1278 224 3.5

Sum of the work: 672.3 kJ/mol. Energy above the relaxed shape: 644.7 kJ/mol